Distorted molecules: computed positions (Å) and forces (eV/Å, ±0.009); atoms in the order of the SMILES, hydrogens last

CS(=O)(=O)CC(=O)/C=C/F

Energy above the relaxed shape: 11.282 eV

atom  x (Å)   y (Å)   z (Å)   Fx (eV/Å)  Fy (eV/Å)  Fz (eV/Å)
C1    -0.150  1.477   2.012   -4.356     0.114      -13.280
S2    -0.963  0.286   0.999   -9.148     0.407      8.307
O3    -1.738  0.944   -0.036  1.355      -0.748     0.278
O4    -1.896  -0.531  2.240   3.821      2.550      -5.288
C5    0.160   -0.776  0.482   -1.711     -8.215     5.386
C6    1.045   -0.418  -0.393  13.657     6.473      -12.441
O7    2.370   0.259   -0.398  -6.918     -3.415     2.290
C8    0.862   -0.533  -2.113  2.722      0.588      10.409
C9    -0.324  -0.865  -2.273  8.843      1.788      -10.475
F10   -0.452  -0.864  -3.634  -1.970     -0.500     -2.048
H11   -0.680  2.274   2.101   -4.154     4.386      1.770
H12   0.570   1.289   2.488   9.625      -3.289     7.493
H13   0.365   1.968   0.967   -0.264     -0.853     2.293
H14   -0.399  -1.795  0.062   0.945      2.582      1.273
H15   0.739   -1.133  1.435   -1.253     0.541      -1.208
H16   1.673   -0.108  -2.585  1.138      0.273      -1.332
H17   -1.123  -1.018  -1.967  -12.333    -2.681     6.573

C=C[C@H](OC/C=C\C#CC)C(C)(C)C

Energy above the relaxed shape: 10.377 eV

atom  x (Å)   y (Å)   z (Å)   Fx (eV/Å)  Fy (eV/Å)  Fz (eV/Å)
C1    1.927   1.201   0.340   0.442      -5.301     5.633
C2    1.389   -0.036  1.040   -1.140     7.883      -8.872
C3    0.245   -0.555  0.302   -2.248     -5.536     0.632
O4    -0.950  -0.842  1.144   1.351      3.080      0.466
C5    -1.584  0.562   1.564   12.278     4.264      -23.683
C6    -2.475  0.664   0.254   1.775      -5.793     10.583
C7    -2.432  1.605   -0.480  -1.160     10.687     -10.088
C8    -1.537  2.740   -0.557  4.723      3.224      0.729
C9    -0.594  3.614   -0.573  -8.697     -8.373     0.378
C10   0.304   4.584   -0.488  5.921      3.320      -1.927
C11   0.397   -2.304  -0.329  5.829      6.271      3.962
C12   1.008   -3.055  0.801   -8.102     -5.170     0.886
C13   -0.845  -2.621  -0.862  -2.102     0.532      -1.075
C14   1.622   -2.223  -1.176  -3.082     7.932      -2.566
H15   1.461   1.609   -0.488  -0.883     0.652      -1.328
H16   2.839   1.615   0.806   -0.568     0.053      -0.699
H17   1.826   -0.487  1.777   2.349      -2.320     4.344
H18   -0.061  -0.185  -0.668  0.217      1.133      0.169
H19   -1.946  0.336   2.245   -10.811    -5.580     19.896
H20   -0.731  1.357   1.546   -1.820     -1.431     0.512
H21   -3.228  -0.013  0.275   -1.970     -2.060     -0.354
H22   -3.218  1.810   -1.323  1.198      -1.116     1.385
H23   0.499   4.948   -1.544  0.450      -0.566     0.747
H24   -0.041  5.508   -0.120  -0.408     0.927      1.440
H25   1.320   4.237   -0.045  -1.697     0.838      -0.547
H26   0.271   -3.018  1.683   0.446      -0.168     -0.958
H27   1.785   -2.706  1.266   5.050      1.802      1.467
H28   0.985   -4.223  0.604   0.748      2.198      0.173
H29   -1.603  -2.674  -0.156  -1.128     -0.331     1.764
H30   -1.282  -1.924  -1.570  0.639      -0.136     -0.721
H31   -0.645  -3.574  -1.177  -0.569     -2.745     -1.926
H32   2.455   -1.720  -0.783  1.298      -0.543     1.051
H33   1.598   -3.051  -1.654  1.559      -5.854     -3.166
H34   1.427   -1.406  -2.092  0.115      -1.778     1.696